A distorted molecule: calculated forces (nN, ±0.014) and positions (pm); atoms in the order of the SMILES, hydrogens last

## N#CCCC=C=Cc1ccccc1

Energy above the relaxed shape: 61 zJ

N1: force (1.350, 2.782, 1.248); at (-178.0, 221.7, -36.2)
C2: force (-2.058, -3.907, -1.713); at (-223.6, 126.9, -79.7)
C3: force (4.649, 0.556, -1.603); at (-288.1, 2.9, -132.9)
C4: force (-4.291, 0.329, 2.538); at (-321.1, -93.9, -25.9)
C5: force (2.315, -0.466, 0.654); at (-209.6, -152.9, 49.4)
C6: force (-0.325, -0.049, -0.602); at (-83.4, -144.7, 14.3)
C7: force (1.437, 0.517, 0.180); at (40.2, -139.0, -28.9)
C8: force (-0.189, -1.615, 0.379); at (140.3, -35.0, 9.6)
C9: force (-3.530, 1.333, -0.111); at (107.0, 71.0, 91.8)
C10: force (1.638, 0.404, 1.538); at (197.4, 170.2, 122.0)
C11: force (0.928, -0.422, -1.711); at (331.3, 153.9, 87.8)
C12: force (0.729, 1.928, 1.915); at (368.2, 43.9, 4.9)
C13: force (-0.789, 0.510, -0.570); at (274.2, -50.8, -28.5)
H14: force (-1.883, 0.482, -0.557); at (-368.9, 31.1, -194.6)
H15: force (-0.842, 0.801, 1.167); at (-214.5, -44.0, -204.6)
H16: force (0.268, 0.036, -0.392); at (-384.8, -174.2, -64.3)
H17: force (1.251, -0.792, -0.937); at (-391.1, -41.9, 46.9)
H18: force (-0.666, 0.084, -0.068); at (-227.4, -208.3, 141.0)
H19: force (-0.428, 0.227, 0.207); at (79.2, -217.9, -93.7)
H20: force (1.825, -0.675, -0.551); at (0.3, 88.2, 122.3)
H21: force (-0.171, -0.434, -0.384); at (169.5, 255.7, 183.5)
H22: force (-0.752, -0.713, -0.303); at (406.7, 228.8, 116.5)
H23: force (-0.608, -0.184, 0.116); at (472.4, 35.3, -26.6)
H24: force (0.142, -0.732, -0.440); at (302.3, -132.9, -90.8)